# Effects of one substituent, calculated (gas phase, 298.15 K, from a machine-learned potential, ±0.02 eV)

## Bond dissociation enthalpy

| substituent | molecule | product | bond dissociation enthalpy (eV) |
| --- | --- | --- | --- |
| H | ethylbenzene (CCc1ccccc1) | CCc1[c]cccc1 + [H] | 4.877 |
| dimethylphosphino | CCc1cccc(P(C)C)c1 | CCc1[c]ccc(P(C)C)c1 + [H] | 4.880 |
| acetyl | CCc1cccc(C(C)=O)c1 | CCc1[c]ccc(C(C)=O)c1 + [H] | 4.885 |
| formyl | CCc1cccc(C=O)c1 | CCc1[c]ccc(C=O)c1 + [H] | 4.886 |
| methyl | CCc1cccc(C)c1 | CCc1[c]ccc(C)c1 + [H] | 4.890 |
| ethynyl | C#Cc1cccc(CC)c1 | C#Cc1cc[c]c(CC)c1 + [H] | 4.892 |
| methylsulfinyl | CCc1cccc(S(C)=O)c1 | CCc1[c]ccc(S(C)=O)c1 + [H] | 4.898 |
| 4-nitrophenyl | CCc1cccc(-c2ccc([N+](=O)[O-])cc2)c1 | CCc1[c]ccc(-c2ccc([N+](=O)[O-])cc2)c1 + [H] | 4.900 |
| nitro | CCc1cccc([N+](=O)[O-])c1 | CCc1[c]ccc([N+](=O)[O-])c1 + [H] | 4.907 |
| acetoxy | CCc1cccc(OC(C)=O)c1 | CCc1[c]ccc(OC(C)=O)c1 + [H] | 4.910 |
| mercapto | CCc1cccc(S)c1 | CCc1[c]ccc(S)c1 + [H] | 4.910 |
| methoxy | CCc1cccc(OC)c1 | CCc1[c]ccc(OC)c1 + [H] | 4.923 |

| substituent | molecule | product | bond dissociation enthalpy (eV) |
| --- | --- | --- | --- |
| vinyl | C=CC(N)C(=O)OCCO | C=C[CH]C(=O)OCCO + [NH2] | 2.929 |
| amino | NC(N)C(=O)OCCO | [NH2] + N[CH]C(=O)OCCO | 2.974 |
| dimethylamino | CN(C)C(N)C(=O)OCCO | CN(C)[CH]C(=O)OCCO + [NH2] | 3.007 |
| ethynyl | C#CC(N)C(=O)OCCO | C#C[CH]C(=O)OCCO + [NH2] | 3.036 |
| phenyl | NC(C(=O)OCCO)c1ccccc1 | [NH2] + O=C([CH]c1ccccc1)OCCO | 3.067 |
| methylthio | CSC(N)C(=O)OCCO | CS[CH]C(=O)OCCO + [NH2] | 3.121 |
| acetamido | CC(=O)NC(N)C(=O)OCCO | CC(=O)N[CH]C(=O)OCCO + [NH2] | 3.201 |
| mercapto | NC(S)C(=O)OCCO | [NH2] + O=C([CH]S)OCCO | 3.214 |
| cyano | N#CC(N)C(=O)OCCO | N#C[CH]C(=O)OCCO + [NH2] | 3.245 |
| hydroxy | NC(O)C(=O)OCCO | [NH2] + O=C([CH]O)OCCO | 3.280 |
| cyclopropyl | NC(C(=O)OCCO)C1CC1 | [NH2] + O=C([CH]C1CC1)OCCO | 3.306 |
| acetyl | CC(=O)C(N)C(=O)OCCO | CC(=O)[CH]C(=O)OCCO + [NH2] | 3.422 |
| methoxy | COC(N)C(=O)OCCO | CO[CH]C(=O)OCCO + [NH2] | 3.429 |
| methyl | CC(N)C(=O)OCCO | C[CH]C(=O)OCCO + [NH2] | 3.451 |
| formyl | NC(C=O)C(=O)OCCO | [NH2] + O=C[CH]C(=O)OCCO | 3.463 |
| methoxycarbonyl | COC(=O)C(N)C(=O)OCCO | COC(=O)[CH]C(=O)OCCO + [NH2] | 3.466 |
| tert-butyl | CC(C)(C)C(N)C(=O)OCCO | CC(C)(C)[CH]C(=O)OCCO + [NH2] | 3.496 |
| ethyl | CCC(N)C(=O)OCCO | CC[CH]C(=O)OCCO + [NH2] | 3.513 |
| isopropyl | CC(C)C(N)C(=O)OCCO | CC(C)[CH]C(=O)OCCO + [NH2] | 3.536 |
| benzyl | NC(Cc1ccccc1)C(=O)OCCO | [NH2] + O=C([CH]Cc1ccccc1)OCCO | 3.537 |
| hydroxymethyl | NC(CO)C(=O)OCCO | [NH2] + O=C([CH]CO)OCCO | 3.570 |
| H | NCC(=O)OCCO | [NH2] + [CH2]C(=O)OCCO | 3.574 |
| aminomethyl | NCC(N)C(=O)OCCO | NC[CH]C(=O)OCCO + [NH2] | 3.579 |
| carboxy | NC(C(=O)O)C(=O)OCCO | [NH2] + O=C(O)[CH]C(=O)OCCO | 3.595 |
| acetoxy | CC(=O)OC(N)C(=O)OCCO | CC(=O)O[CH]C(=O)OCCO + [NH2] | 3.626 |
| chloro | NC(Cl)C(=O)OCCO | [NH2] + O=C([CH]Cl)OCCO | 3.644 |
| carbamoyl | NC(=O)C(N)C(=O)OCCO | NC(=O)[CH]C(=O)OCCO + [NH2] | 3.661 |
| trifluoromethyl | NC(C(=O)OCCO)C(F)(F)F | [NH2] + O=C([CH]C(F)(F)F)OCCO | 3.744 |
| bromo | NC(Br)C(=O)OCCO | [NH2] + O=C([CH]Br)OCCO | 3.761 |
| methylsulfonyl | CS(=O)(=O)C(N)C(=O)OCCO | CS(=O)(=O)[CH]C(=O)OCCO + [NH2] | 3.784 |
| fluoro | NC(F)C(=O)OCCO | [NH2] + O=C([CH]F)OCCO | 3.841 |
| nitro | NC(C(=O)OCCO)[N+](=O)[O-] | [NH2] + O=C([CH][N+](=O)[O-])OCCO | 3.927 |

## Deprotonation enthalpy

| substituent | molecule | product | deprotonation enthalpy (eV) |
| --- | --- | --- | --- |
| azidocarbonyl | C=CCC(C)C(=O)N=[N+]=[N-] | C=CC[C-](C)C(=O)N=[N+]=[N-] | 15.367 |
| nitro | C=CCC(C)[N+](=O)[O-] | C=CC[C-](C)[N+](=O)[O-] | 15.374 |
| formyl | C=CCC(C)C=O | C=CC[C-](C)C=O | 15.657 |
| carboxy | C=CCC(C)C(=O)O | C=CC[C-](C)C(=O)O | 15.892 |
| methylsulfonyl | C=CCC(C)S(C)(=O)=O | C=CC[C-](C)S(C)(=O)=O | 15.935 |
| methoxycarbonyl | C=CCC(C)C(=O)OC | C=CC[C-](C)C(=O)OC | 16.037 |
| carbamoyl | C=CCC(C)C(N)=O | C=CC[C-](C)C(N)=O | 16.182 |
| cyano | C=CCC(C)C#N | C=CC[C-](C)C#N | 16.191 |